Enthalpies of homolysis (computed, isolated molecules, 298.15 K, from a machine-learned potential, ±0.4 kcal/mol)

**O=CCC[N+](=O)[O-]**

{"bond": "C-H", "radicals_formed": "O=CC[CH][N+](=O)[O-] + [H]", "enthalpy_of_homolysis_kcal_per_mol": 97.6}
{"bond": "C-H", "radicals_formed": "O=C[CH]C[N+](=O)[O-] + [H]", "enthalpy_of_homolysis_kcal_per_mol": 93.7}
{"bond": "C-H", "radicals_formed": "O=[C]CC[N+](=O)[O-] + [H]", "enthalpy_of_homolysis_kcal_per_mol": 90.8}
{"bond": "C-C", "radicals_formed": "[CH]=O + [CH2]C[N+](=O)[O-]", "enthalpy_of_homolysis_kcal_per_mol": 84.3}
{"bond": "C-C", "radicals_formed": "[CH2]C=O + [CH2][N+](=O)[O-]", "enthalpy_of_homolysis_kcal_per_mol": 83.3}
{"bond": "C-N", "radicals_formed": "[CH2]CC=O + O=[N+][O-]", "enthalpy_of_homolysis_kcal_per_mol": 61.0}

**C1CC2COC2O1**

{"bond": "C-H", "radicals_formed": "C1C[C]2COC2O1 + [H]", "enthalpy_of_homolysis_kcal_per_mol": 106.2}
{"bond": "C-H", "radicals_formed": "C1CC2CO[C]2O1 + [H]", "enthalpy_of_homolysis_kcal_per_mol": 102.9}
{"bond": "C-H", "radicals_formed": "[CH]1COC2OCC12 + [H]", "enthalpy_of_homolysis_kcal_per_mol": 99.8}
{"bond": "C-H", "radicals_formed": "[CH]1CC2COC2O1 + [H]", "enthalpy_of_homolysis_kcal_per_mol": 96.7}
{"bond": "C-H", "radicals_formed": "[CH]1OC2OCCC12 + [H]", "enthalpy_of_homolysis_kcal_per_mol": 96.4}

**C#Cc1ccnc(F)c1**

{"bond": "C-C", "radicals_formed": "[C]#C + Fc1c[c]ccn1", "enthalpy_of_homolysis_kcal_per_mol": 138.8}
{"bond": "C-H", "radicals_formed": "[C]#Cc1ccnc(F)c1 + [H]", "enthalpy_of_homolysis_kcal_per_mol": 134.1}
{"bond": "C-F", "radicals_formed": "C#Cc1c[c]ncc1 + [F]", "enthalpy_of_homolysis_kcal_per_mol": 126.2}
{"bond": "C-H", "radicals_formed": "C#Cc1[c]c(F)ncc1 + [H]", "enthalpy_of_homolysis_kcal_per_mol": 116.3}
{"bond": "C-H", "radicals_formed": "C#Cc1[c]cnc(F)c1 + [H]", "enthalpy_of_homolysis_kcal_per_mol": 116.0}
{"bond": "C-H", "radicals_formed": "C#Cc1c[c]nc(F)c1 + [H]", "enthalpy_of_homolysis_kcal_per_mol": 109.1}